Relaxed molecules, calculated positions (Å). Atoms in the order of the SMILES, hydrogens last

CC(C)c1cc(CCl)[nH]n1

C1: at (0.768, -0.314, 2.433)
C2: at (1.385, 0.061, 1.087)
C3: at (1.750, 1.543, 1.053)
C4: at (0.465, -0.292, -0.039)
C5: at (-0.829, 0.215, -0.311)
C6: at (-1.238, -0.441, -1.450)
C7: at (-2.522, -0.390, -2.188)
Cl8: at (-2.271, -0.236, -3.958)
N9: at (-0.227, -1.271, -1.789)
N10: at (0.826, -1.185, -0.954)
H11: at (0.531, -1.375, 2.476)
H12: at (-0.152, 0.247, 2.604)
H13: at (1.458, -0.081, 3.246)
H14: at (2.290, -0.530, 0.937)
H15: at (2.440, 1.784, 1.863)
H16: at (2.219, 1.810, 0.108)
H17: at (0.860, 2.161, 1.176)
H18: at (-1.387, 0.950, 0.242)
H19: at (-3.107, -1.294, -2.051)
H20: at (-3.103, 0.468, -1.867)
H21: at (-0.156, -1.831, -2.619)

Aromatic bonds: C4:C5, C4:N10, C5:C6, C6:N9, N9:N10

C=C/C=C(\OC(C)=O)C(=O)S

C1: at (3.035, -1.425, -0.869)
C2: at (1.789, -1.098, -0.506)
C3: at (1.509, -0.003, 0.395)
C4: at (0.282, 0.383, 0.762)
O5: at (-0.862, -0.282, 0.351)
C6: at (-1.428, 0.155, -0.825)
C7: at (-2.708, -0.576, -1.074)
O8: at (-0.933, 1.000, -1.509)
C9: at (0.063, 1.518, 1.690)
O10: at (0.955, 2.194, 2.136)
S11: at (-1.659, 1.771, 2.095)
H12: at (3.888, -0.874, -0.497)
H13: at (3.226, -2.246, -1.544)
H14: at (0.948, -1.660, -0.891)
H15: at (2.334, 0.560, 0.813)
H16: at (-3.111, -0.280, -2.034)
H17: at (-3.413, -0.335, -0.280)
H18: at (-2.533, -1.649, -1.046)
H19: at (-1.377, 2.850, 2.833)

Double bonds: C1=C2, C3=C4, C6=O8, C9=O10

C3=C4 Z: C2 and O5 on the same side